## Deprotonation enthalpies of O=C(O)C1CCNN1 (computed, isolated molecules, 298.15 K, machine-learned potential, ±0.02 eV)

ion formed: atom | deprotonation enthalpy (eV)
O=C([O-])C1CCNN1: O | 14.656
O=C(O)[C-]1CCNN1: C | 15.885